Computed electron affinities of radicals (isolated molecules, 298.15 K, machine-learned potential, ±0.5 kcal/mol):

radical	anion	electron affinity (kcal/mol)
N#C[C]1CC(CN)C(=O)O1	N#C[C-]1CC(CN)C(=O)O1	41.1
N#CC1C[C](CN)C(=O)O1	N#CC1C[C-](CN)C(=O)O1	54.3
N#CC1CC(C[NH])C(=O)O1	N#CC1CC(C[NH-])C(=O)O1	41.5